Isomers, computed (gas phase, 298.15 K):

C15H29N3O5S (±1.4 kJ/mol)

isomer: enthalpy above the lowest of these (kJ/mol)
CO[C@H]1CNC[C@]2(O)OC[C@H](S(=O)(=O)[C@@H]3CCCCNC3)[C@@]2(N)C1: 0.0
CO[C@H]1CNC[C@]2(O)OC[C@H](S(=O)(=O)[C@H]3CCCCNC3)[C@]2(N)C1: 1.5
CO[C@H]1CNC[C@]2(O)OC[C@H](S(=O)(=O)[C@H]3CCCCNC3)[C@@]2(N)C1: 4.7
CO[C@H]1CNC[C@]2(O)OC[C@H](S(=O)(=O)[C@@H]3CCCCNC3)[C@]2(N)C1: 11.9

C3H5NO2S (±0.7 kJ/mol)

O=[N+]([O-])[C@H]1C[C@@H]1S: 0.0
O=[N+]([O-])[C@H]1C[C@H]1S: 11.5

C8H9NOS (±0.9 kJ/mol)

Cc1ccc(/C=N/O)c(S)c1: 0.0
Cc1ccc(/C=N\O)c(S)c1: 12.3

C9H19NO (±0.9 kJ/mol)

CC(C)(C)[C@H]1C[C@H](CN)CO1: 0.0
CC(C)(C)[C@H]1C[C@@H](CN)CO1: 0.4

C6H10O3S (±1.9 kJ/mol)

CC(=O)C[C@H](O)C(=O)CS: 0.0
CS[C@H](O)C(=O)CC(C)=O: 12.2
CC(=O)OC(=S)CCCO: 16.9
CC(=O)OCC(=S)CCO: 29.0
COC(=O)CC(=S)CCO: 36.9
COC(=O)C(=S)CCCO: 61.4
C=C(C)CC(=O)S(C)(=O)=O: 96.4
CC#CC[C@H](O)S(C)(=O)=O: 176.7
C#CCC[C@H](O)S(C)(=O)=O: 186.7
CC#CCC(O)(O)[S@](C)=O: 187.2
C#CCCC(O)(O)[S@](C)=O: 202.8
C#C[C@](O)(C[S@@](C)=O)OC: 264.7

C12H20N4O2S (±1.2 kJ/mol)

N[C@H]1CCc2[nH]c3c(c2CC1)CNC[C@@H]3S(N)(=O)=O: 0.0
N[C@H]1CCc2[nH]c3c(c2CC1)CNC[C@H]3S(N)(=O)=O: 1.2